Tautomers (computed, isolated molecules, 298.15 K, ±0.5 kcal/mol)

tautomer A: tautomer B | ΔH (A to B) (kcal/mol) | ΔG (A to B) (kcal/mol)
O=[N+]([O-])c1cc[nH]c(=S)c1: O=[N+]([O-])c1ccnc(S)c1 | -2.4 | -2.7